Acidities (computed, isolated molecules, 298.15 K, from a machine-learned potential, ±2 kJ/mol):

OCC1CSCS1:

ion formed: atom; deprotonation enthalpy (kJ/mol)
[O-]CC1CSCS1: O; 1529.4

C#CN1CCC(OC)C1:

[C-]#CN1CCC(OC)C1: C; 1594.7

CSc1nccc(S)n1:

CSc1nccc([S-])n1: S; 1374.8